Distorted molecules: calculated positions (Å), relaxed positions (Å), forces (meV/Å, ±9) and work on the way back, half of force times distance (meV); atoms in the order of the SMILES, hydrogens last

## CC(=O)OC[C@@H](C=O)OC(C)=O

22
positions, relaxed positions, forces, work
C 0.088 1.478 -3.097 0.053 1.418 -3.133 -1904 -2569 -2933 163
C -0.065 1.722 -1.713 -0.087 1.779 -1.689 -5110 4762 3868 238
O -1.029 2.482 -1.192 -0.935 2.492 -1.218 4371 -3458 -2238 217
O 0.847 1.153 -0.988 0.868 1.178 -0.946 900 55 1725 46
C 0.819 1.465 0.452 0.799 1.413 0.460 -1651 -3630 -1071 107
C -0.055 0.363 1.166 -0.066 0.386 1.163 1324 1196 1245 5
C -1.447 0.485 0.693 -1.502 0.395 0.661 -2363 -6353 -3517 407
O -1.985 -0.522 0.040 -1.980 -0.513 0.035 2104 4413 2778 18
O 0.583 -0.910 0.969 0.527 -0.885 0.959 -1153 -70 995 26
C 0.074 -1.975 1.842 0.047 -1.862 1.766 -2198 6895 330 407
C 0.617 -3.160 1.346 0.574 -3.200 1.358 -2021 -5136 1382 154
O -0.700 -1.624 2.726 -0.709 -1.644 2.675 1739 -1956 -1532 51
H -0.648 2.048 -3.729 -0.615 2.031 -3.725 1113 -493 743 24
H 1.112 1.503 -3.399 1.084 1.547 -3.455 565 457 -351 12
H -0.174 0.344 -3.214 -0.206 0.367 -3.254 264 1810 35 16
H 0.423 2.405 0.619 0.418 2.413 0.653 -574 1841 219 13
H 1.783 1.286 0.783 1.820 1.322 0.820 1911 136 437 46
H -0.078 0.655 2.271 -0.091 0.627 2.229 200 -474 -1210 31
H -2.023 1.360 0.855 -2.073 1.302 0.910 -347 945 305 -10
H 0.411 -3.916 2.168 0.411 -3.913 2.158 677 577 -887 5
H 0.042 -3.597 0.508 0.032 -3.519 0.469 257 775 158 26
H 1.624 -3.123 1.119 1.628 -3.135 1.102 1893 273 -481 6

Sum of the work: 2008 meV. Energy above the relaxed shape: 2124 meV

## C/N=C(\CN)Cc1cccs1

23
positions, relaxed positions, forces, work
C 3.215 0.912 0.011 3.120 0.854 -0.071 -3512 -6959 -4129 538
N 1.890 1.082 -0.846 1.875 1.108 -0.789 -1608 39 3816 121
C 0.772 1.035 -0.088 0.786 1.059 -0.134 2414 1104 -3416 109
C 0.643 0.717 1.399 0.657 0.739 1.342 284 2199 -2599 100
N 0.834 -0.672 1.483 0.808 -0.703 1.561 -268 -2471 4137 203
C -0.527 1.350 -0.845 -0.503 1.307 -0.881 1972 -5523 -1913 177
C -1.426 0.087 -0.730 -1.416 0.117 -0.786 1663 2328 -356 53
C -1.181 -1.101 -1.318 -1.236 -1.122 -1.339 -2107 -550 903 54
C -2.295 -1.953 -0.962 -2.263 -2.041 -0.989 3246 -6493 -3969 391
C -3.215 -1.508 -0.172 -3.206 -1.485 -0.171 -2705 1862 2257 10
S -2.829 0.139 0.185 -2.846 0.154 0.166 -1062 277 801 3
H 3.364 1.724 0.525 3.363 1.703 0.572 1120 4194 2853 22
H 3.050 -0.085 0.586 3.057 -0.043 0.544 531 2000 -422 53
H 3.907 0.671 -0.790 3.921 0.742 -0.794 570 491 422 21
H 1.466 1.256 1.866 1.450 1.250 1.888 -83 -203 433 6
H -0.302 1.169 1.696 -0.299 1.134 1.704 -207 -287 545 7
H 0.064 -1.248 1.120 0.063 -1.197 1.083 279 733 -31 19
H 0.799 -0.839 2.558 0.714 -0.912 2.546 257 -337 -2366 16
H -0.945 2.122 -0.403 -1.002 2.185 -0.465 -2248 3871 1833 129
H -0.378 1.478 -1.936 -0.257 1.517 -1.921 304 359 859 32
H -0.351 -1.346 -1.928 -0.389 -1.361 -1.966 499 -189 -391 -1
H -2.316 -3.142 -1.350 -2.304 -3.063 -1.332 9 3401 1021 144
H -4.134 -1.959 0.217 -4.091 -1.943 0.234 653 155 -284 13

Sum of the work: 2221 meV. Energy above the relaxed shape: 2262 meV

## CSC/C=C\COP(=O)(O)O

22
positions, relaxed positions, forces, work
C 2.602 -0.829 -1.492 2.540 -0.856 -1.463 -2119 34 3056 110
S 1.098 0.088 -1.942 1.056 0.051 -1.941 -284 -250 -540 10
C 0.951 1.260 -0.540 1.004 1.250 -0.569 4619 11 -884 135
C -0.259 1.979 -0.572 -0.295 1.992 -0.629 -3570 2593 -1488 124
C -1.418 1.836 0.089 -1.397 1.815 0.106 433 235 -365 -1
C -1.658 0.891 1.155 -1.704 0.864 1.218 -3327 -1326 2206 164
O -0.633 -0.011 1.513 -0.631 -0.017 1.555 400 -1323 57 6
P -0.614 -1.576 1.072 -0.584 -1.506 1.047 338 3550 -1486 148
O 0.706 -2.130 1.146 0.748 -2.076 1.172 1338 -750 614 16
O -1.190 -1.501 -0.371 -1.215 -1.499 -0.392 143 -116 -1982 19
O -1.731 -2.230 1.904 -1.723 -2.198 1.895 -1495 3859 211 55
H 2.716 -1.608 -2.167 2.714 -1.606 -2.231 357 -1132 -1536 48
H 2.360 -1.340 -0.495 2.384 -1.340 -0.502 620 844 -1162 12
H 3.432 -0.178 -1.423 3.390 -0.179 -1.429 863 491 -17 -18
H 1.851 1.977 -0.719 1.834 1.944 -0.708 -1488 -972 410 31
H 1.205 0.688 0.320 1.143 0.714 0.364 -253 -246 835 23
H -0.380 2.751 -1.366 -0.349 2.752 -1.399 627 -595 479 2
H -2.336 2.438 -0.115 -2.240 2.462 -0.115 1148 -279 -81 52
H -1.920 1.448 2.117 -1.931 1.426 2.124 308 -583 -1144 1
H -2.646 0.313 0.892 -2.596 0.290 0.958 1690 844 471 48
H -0.537 -1.246 -1.126 -0.574 -1.142 -1.047 -873 -232 1749 73
H -1.572 -3.104 1.971 -1.575 -3.143 1.985 527 -4656 600 94

Sum of the work: 1149 meV. Energy above the relaxed shape: 1136 meV

## Nc1ccc([C@H]2C=C[C@H](c3cccs3)C=C2)cc1

33
positions, relaxed positions, forces, work
N 2.634 4.165 3.350 2.634 4.165 3.350 29 26 -231 0
C 2.068 3.027 2.765 2.068 3.027 2.765 721 1516 450 0
C 1.673 3.040 1.425 1.673 3.040 1.425 4 168 -195 0
C 1.057 1.933 0.862 1.057 1.933 0.862 -251 524 -1598 0
C 0.816 0.782 1.612 0.816 0.782 1.612 -1535 1204 -6762 0
C 0.136 -0.419 0.980 0.136 -0.419 0.980 108 -96 434 0
C -1.261 -0.075 0.551 -1.261 -0.075 0.551 -3 89 38 0
C -1.718 -0.210 -0.693 -1.718 -0.210 -0.693 10 6 -7 0
C -0.903 -0.758 -1.831 -0.903 -0.758 -1.831 21 23 -12 0
C -1.581 -1.944 -2.465 -1.581 -1.944 -2.465 -19 -26 -13 0
C -2.051 -2.063 -3.744 -2.051 -2.063 -3.744 -4 -14 10 0
C -2.644 -3.330 -4.006 -2.644 -3.330 -4.006 20 -12 55 0
C -2.611 -4.150 -2.915 -2.611 -4.150 -2.915 8 44 -31 0
S -1.865 -3.390 -1.573 -1.865 -3.390 -1.573 0 0 2 0
C 0.498 -1.098 -1.405 0.498 -1.098 -1.405 -17 -8 -26 0
C 0.951 -0.961 -0.159 0.951 -0.961 -0.159 65 84 59 0
C 1.264 1.041 2.765 1.211 0.776 2.945 -2467 -12152 8134 2408
C 1.829 1.881 3.521 1.829 1.881 3.521 3014 6235 1697 0
H 3.111 4.764 2.697 3.111 4.764 2.697 -11 55 36 0
H 3.215 3.968 4.148 3.215 3.968 4.148 -1 3 16 0
H 1.846 3.926 0.826 1.846 3.926 0.826 -7 -46 34 0
H 0.760 1.959 -0.178 0.760 1.959 -0.178 24 174 -140 0
H 0.077 -1.190 1.757 0.077 -1.190 1.757 36 23 91 0
H -1.914 0.324 1.319 -1.914 0.324 1.319 4 -7 -4 0
H -2.740 0.065 -0.926 -2.740 0.065 -0.926 7 -15 13 0
H -0.852 -0.001 -2.623 -0.852 -0.001 -2.623 -2 -2 15 0
H -1.974 -1.266 -4.470 -1.974 -1.266 -4.470 4 7 -7 0
H -3.069 -3.618 -4.954 -3.069 -3.618 -4.954 -13 -3 -18 0
H -2.984 -5.156 -2.827 -2.984 -5.156 -2.827 -1 -8 1 0
H 1.150 -1.497 -2.174 1.150 -1.497 -2.174 -10 -3 15 0
H 1.973 -1.234 0.071 1.973 -1.234 0.071 0 -6 0 0
H 1.037 -0.107 3.549 1.037 -0.107 3.549 524 2712 -1879 0
H 2.123 1.855 4.562 2.123 1.855 4.562 -255 -495 -176 0

Sum of the work: 2408 meV. Energy above the relaxed shape: 2824 meV

## OC[C@@H]1C[C@H]1/C=C/CCl

20
positions, relaxed positions, forces, work
O -0.453 -2.070 -2.297 -0.458 -2.074 -2.296 -912 -92 -1540 2
C 0.050 -0.781 -2.573 0.095 -0.790 -2.535 2840 -1474 2466 117
C -0.058 0.062 -1.365 -0.062 0.125 -1.358 -903 2335 1098 79
C 0.933 1.203 -1.165 0.927 1.236 -1.152 -518 1910 447 36
C 0.960 0.047 -0.233 0.940 0.028 -0.242 -691 -930 -439 18
C 0.558 0.160 1.182 0.554 0.176 1.177 1318 763 1040 1
C -0.652 0.038 1.707 -0.680 0.024 1.663 -2038 -1089 -2389 89
C -1.055 0.198 3.092 -1.006 0.203 3.101 2843 1314 1280 79
Cl -2.111 1.580 3.334 -2.125 1.592 3.331 -543 587 -6 7
H -0.073 -2.389 -1.502 -0.088 -2.399 -1.472 527 -219 958 12
H -0.451 -0.382 -3.375 -0.436 -0.398 -3.401 -1234 744 -1857 9
H 1.157 -0.846 -2.802 1.156 -0.864 -2.799 -965 71 -176 0
H -1.083 0.378 -1.045 -1.084 0.336 -1.076 933 -613 -420 19
H 0.551 2.180 -0.726 0.555 2.159 -0.735 412 -1454 -743 19
H 1.758 1.343 -1.861 1.734 1.337 -1.864 -202 -204 120 3
H 1.762 -0.636 -0.421 1.770 -0.648 -0.417 519 -297 90 4
H 1.379 0.448 1.882 1.353 0.442 1.863 -567 -252 -573 14
H -1.499 -0.263 1.020 -1.502 -0.240 1.009 980 425 667 0
H -0.125 0.396 3.696 -0.120 0.413 3.691 -938 -138 -391 -3
H -1.527 -0.623 3.526 -1.524 -0.658 3.513 -861 -1387 368 21

Sum of the work: 524 meV. Energy above the relaxed shape: 523 meV